# Computed reaction energies (isolated molecules, 298.15 K, from a machine-learned potential, ±3 kJ/mol)

reaction	type	reaction enthalpy (kJ/mol)
C#CC1=CC1C1CO1 + Cl (hydrogen chloride) = C#CC1(Cl)CC1C1CO1	addition of hydrogen chloride to the C=C bond	-136
C#CC1=CC1CC(=O)O + Cl (hydrogen chloride) = C#CC1(Cl)CC1CC(=O)O	addition of hydrogen chloride to the C=C bond	-141
C#CC1C=C1Oc1ccccc1 + Br (hydrogen bromide) = C#CC1C(Br)C1Oc1ccccc1	addition of hydrogen bromide to the C=C bond	-160
C#CC1C=C1S(C)(=O)=O + C (methane) = C#C (acetylene) + CC1C=C1S(C)(=O)=O	exchange of groups with methane	26
C#CC1C=C1S(C)=O + [H][H] (hydrogen) = C#CC1CC1S(C)=O	hydrogenation of the C=C bond	-240
C#CCC1=CC1CC#N + ClCl (chlorine) = C#CC(Cl)C1=CC1CC#N + Cl (hydrogen chloride)	chlorination of a saturated carbon	-101
C#CCC1=CC1CN + C (methane) = C#CCC1=CC1C + CN (methylamine)	exchange of groups with methane	22
C1=C(C2CCC2)C1 + [H][H] (hydrogen) = C1CC(C2CC2)C1 (cyclopropylcyclobutane)	hydrogenation of the C=C bond	-218
C1=C(C2CO2)C1C1CO1 + BrBr (bromine) = BrC1C(C2CO2)C1(Br)C1CO1	addition of bromine to the C=C bond	-192
C1=C(Cc2ccccc2)C1c1ccccc1 + ClCl (chlorine) = ClC1(c2ccccc2)C=C1Cc1ccccc1 + Cl (hydrogen chloride)	chlorination of a saturated carbon	-137
C1=C(Oc2ccccc2)C1 + ClCl (chlorine) = Clc1cccc(OC2=CC2)c1 + Cl (hydrogen chloride)	chlorination of the aromatic ring	-118
C1=C(Oc2ccccc2)C1c1ccncc1 + ClCl (chlorine) = ClC1(c2ccncc2)C=C1Oc1ccccc1 + Cl (hydrogen chloride)	chlorination of a saturated carbon	-135